## Vibrations (computed, isolated molecules, harmonic)

### O=[N+]([O-])[C@H]1CC[C@@H](CO)CC1, C7H13NO3

Vibrational wavenumbers, cm⁻¹: 29, 58, 100, 190, 206, 216, 263, 283, 306, 371, 395, 422, 506, 530, 620, 727, 757, 803, 808, 853, 926, 939, 962, 980, 991, 1038, 1068, 1088, 1109, 1114, 1151, 1178, 1223, 1238, 1263, 1287, 1301, 1324, 1341, 1356, 1372, 1384, 1389, 1394, 1400, 1420, 1463, 1490, 1500, 1501, 1515, 1535, 1607, 3006, 3030, 3033, 3041, 3056, 3057, 3060, 3078, 3095, 3106, 3112, 3120, 3859
Zero-point energy: 130.0 kcal/mol
Entropy at 298.15 K (vibrations below 60 cm^-1 counted as 60): 425.8 J/(mol K)
Rotational constants (GHz): 2.236, 0.621, 0.596

### O=[N+]([O-])[C@H]1CC[C@H](CO)CC1, C7H13NO3

Vibrational wavenumbers, cm⁻¹: 26, 64, 116, 159, 204, 228, 236, 258, 285, 348, 412, 452, 465, 532, 552, 731, 760, 804, 812, 877, 922, 939, 966, 996, 1010, 1046, 1076, 1082, 1115, 1124, 1160, 1185, 1237, 1247, 1266, 1280, 1299, 1326, 1332, 1344, 1350, 1387, 1389, 1395, 1411, 1420, 1460, 1491, 1497, 1502, 1513, 1526, 1608, 2991, 3010, 3014, 3025, 3040, 3051, 3051, 3077, 3094, 3102, 3111, 3118, 3861
Zero-point energy: 129.8 kcal/mol
Entropy at 298.15 K (vibrations below 60 cm^-1 counted as 60): 428.0 J/(mol K)
Rotational constants (GHz): 2.964, 0.524, 0.493

### O=[N+]([O-])[C@H]1CC[C@H]([N+](=O)[O-])CC1, C6H10N2O4

Vibrational wavenumbers, cm⁻¹: 24, 28, 61, 155, 184, 222, 242, 247, 322, 370, 454, 455, 529, 535, 713, 739, 749, 781, 814, 832, 908, 929, 939, 958, 1009, 1047, 1050, 1082, 1122, 1163, 1186, 1250, 1273, 1282, 1326, 1329, 1337, 1349, 1387, 1391, 1392, 1394, 1414, 1421, 1496, 1501, 1509, 1516, 1612, 1612, 3057, 3057, 3058, 3058, 3100, 3101, 3106, 3114, 3119, 3126
Zero-point energy: 110.8 kcal/mol
Entropy at 298.15 K (vibrations below 60 cm^-1 counted as 60): 428.3 J/(mol K)
Rotational constants (GHz): 2.680, 0.441, 0.436